Bond lengths and angles, computed (isolated molecules, atoms numbered as in the SMILES, hydrogens last)

FC/C=C(/CF)C1CC1:

bond: length (Å)
F1-C2: 1.397
C2-C3: 1.490
C3=C4: 1.338
C4-C5: 1.497
C5-F6: 1.393
C4-C7: 1.489
C7-C8: 1.503
C8-C9: 1.501
C9-C7: 1.508

angle: value (degrees)
F1-C2-C3: 110.0
C2-C3-C4: 125.4
C3-C4-C5: 119.3
C3-C4-C7: 125.7
C5-C4-C7: 115.0
C4-C5-F6: 109.4
C4-C7-C8: 122.0
C4-C7-C9: 118.4
C8-C7-C9: 59.8
C7-C8-C9: 60.2
C8-C9-C7: 59.9

FC/C=C(\CF)C1CC1:

bond: length (Å)
F1-C2: 1.397
C2-C3: 1.496
C3=C4: 1.338
C4-C5: 1.498
C5-F6: 1.393
C4-C7: 1.484
C7-C8: 1.511
C8-C9: 1.503
C9-C7: 1.497

angle: value (degrees)
F1-C2-C3: 110.7
C2-C3-C4: 123.9
C3-C4-C5: 121.8
C3-C4-C7: 123.7
C5-C4-C7: 114.5
C4-C5-F6: 109.5
C4-C7-C8: 118.6
C4-C7-C9: 122.3
C8-C7-C9: 60.0
C7-C8-C9: 59.6
C8-C9-C7: 60.5

Fc1ccc(/C(=C/S)C2CC2)cc1:

bond: length (Å)
F1-C2: 1.344
C2:C3: 1.383
C3:C4: 1.389
C4:C5: 1.399
C5-C6: 1.478
C6=C7: 1.344
C7-S8: 1.753
C6-C9: 1.491
C9-C10: 1.510
C10-C11: 1.500
C5:C12: 1.399
C12:C13: 1.389
C13:C2: 1.382
C11-C9: 1.502

angle: value (degrees)
F1-C2-C3: 118.9
F1-C2-C13: 119.0
C3-C2-C13: 122.1
C2-C3-C4: 118.6
C3-C4-C5: 121.3
C4-C5-C6: 121.7
C4-C5-C12: 118.2
C6-C5-C12: 120.1
C5-C6-C7: 120.5
C5-C6-C9: 119.2
C7-C6-C9: 120.2
C6-C7-S8: 122.5
C6-C9-C10: 119.3
C6-C9-C11: 120.2

Fc1ccc(/C(=C/c2ccncc2)C2CC2)cc1:

bond: length (Å)
F1-C2: 1.343
C2:C3: 1.382
C3:C4: 1.389
C4:C5: 1.398
C5-C6: 1.483
C6=C7: 1.348
C7-C8: 1.466
C8:C9: 1.398
C9:C10: 1.387
C10:N11: 1.336
N11:C12: 1.336
C12:C13: 1.389
C6-C14: 1.493
C14-C15: 1.502
C15-C16: 1.501
C5:C17: 1.399
C17:C18: 1.389
C18:C2: 1.383
C13:C8: 1.396
C16-C14: 1.505

angle: value (degrees)
F1-C2-C3: 119.0
F1-C2-C18: 118.9
C3-C2-C18: 122.0
C2-C3-C4: 118.6
C3-C4-C5: 121.4
C4-C5-C6: 120.0
C4-C5-C17: 118.1
C6-C5-C17: 121.9
C5-C6-C7: 119.6
C5-C6-C14: 116.5
C7-C6-C14: 123.9
C6-C7-C8: 128.9
C7-C8-C9: 118.8
C7-C8-C13: 124.7

Fc1ccc(/C(=C\c2ccncc2)C2CC2)cc1:

bond: length (Å)
F1-C2: 1.342
C2:C3: 1.383
C3:C4: 1.390
C4:C5: 1.395
C5-C6: 1.485
C6=C7: 1.346
C7-C8: 1.468
C8:C9: 1.398
C9:C10: 1.387
C10:N11: 1.335
N11:C12: 1.336
C12:C13: 1.388
C6-C14: 1.484
C14-C15: 1.510
C15-C16: 1.496
C5:C17: 1.396
C17:C18: 1.391
C18:C2: 1.383
C13:C8: 1.398
C16-C14: 1.512

angle: value (degrees)
F1-C2-C3: 118.9
F1-C2-C18: 118.8
C3-C2-C18: 122.3
C2-C3-C4: 118.4
C3-C4-C5: 121.0
C4-C5-C6: 120.1
C4-C5-C17: 118.8
C6-C5-C17: 121.1
C5-C6-C7: 122.9
C5-C6-C14: 117.8
C7-C6-C14: 119.1
C6-C7-C8: 129.3
C7-C8-C9: 118.1
C7-C8-C13: 125.7

Fc1ccc(/C=C(/C(F)F)C2CC2)cc1:

bond: length (Å)
F1-C2: 1.342
C2:C3: 1.383
C3:C4: 1.389
C4:C5: 1.398
C5-C6: 1.468
C6=C7: 1.342
C7-C8: 1.498
C8-F9: 1.363
C8-F10: 1.363
C7-C11: 1.485
C11-C12: 1.502
C12-C13: 1.499
C5:C14: 1.398
C14:C15: 1.389
C15:C2: 1.383
C13-C11: 1.510

angle: value (degrees)
F1-C2-C3: 118.9
F1-C2-C15: 118.9
C3-C2-C15: 122.3
C2-C3-C4: 118.3
C3-C4-C5: 121.3
C4-C5-C6: 118.8
C4-C5-C14: 118.5
C6-C5-C14: 122.7
C5-C6-C7: 128.7
C6-C7-C8: 116.6
C6-C7-C11: 127.6
C8-C7-C11: 115.9
C7-C8-F9: 111.6
C7-C8-F10: 110.0